Computed molecules in contact (isolated molecules, best geometry found, against the relaxed molecules far apart, machine-learned potential, ±0.1 kcal/mol)

pair: binding energy (kcal/mol); closest contact
hydrogen cyanide, C#N with fluorine, FF: 1.0; N···F 2.80 Å
FC1=CCCC1 with chloromethane, CCl: 3.4; F···H 2.69 Å
N/N=C/B(O)O with pyridine, c1ccncc1: 6.5; H···N 1.86 Å
thiophene, c1ccsc1 with hydrogen bromide, Br: 3.8; C···H 2.47 Å
ethylene, C=C with dimethyl ether, COC: 2.1; H···O 2.56 Å
COC(=N)CO with hydrogen fluoride, F: 10.9; N···H 1.69 Å
ethane, CC with [SiH4]: 1.1; H···H 2.71 Å
C[S@@](=O)CCF with bromomethane, CBr: 4.3; O···H 2.24 Å